## Calculated effects of one substituent (isolated molecules, 298.15 K, machine-learned potential, ±2 kJ/mol)

### Bond dissociation enthalpy

{"substituent": "chloro", "molecule": "O=C(OCCl)C(O)Br", "product": "O=[C]OCCl + O[CH]Br", "bond_dissociation_enthalpy_kj_per_mol": 372}
{"substituent": "bromo", "molecule": "O=C(OCBr)C(O)Br", "product": "O=[C]OCBr + O[CH]Br", "bond_dissociation_enthalpy_kj_per_mol": 372}
{"substituent": "vinyl", "molecule": "C=CCOC(=O)C(O)Br", "product": "C=CCO[C]=O + O[CH]Br", "bond_dissociation_enthalpy_kj_per_mol": 373}
{"substituent": "methyl", "molecule": "CCOC(=O)C(O)Br", "product": "CCO[C]=O + O[CH]Br", "bond_dissociation_enthalpy_kj_per_mol": 373}
{"substituent": "benzyl", "molecule": "O=C(OCCc1ccccc1)C(O)Br", "product": "O=[C]OCCc1ccccc1 + O[CH]Br", "bond_dissociation_enthalpy_kj_per_mol": 375}
{"substituent": "carboxy", "molecule": "O=C(O)COC(=O)C(O)Br", "product": "O=[C]OCC(=O)O + O[CH]Br", "bond_dissociation_enthalpy_kj_per_mol": 377}
{"substituent": "methoxycarbonyl", "molecule": "COC(=O)COC(=O)C(O)Br", "product": "COC(=O)CO[C]=O + O[CH]Br", "bond_dissociation_enthalpy_kj_per_mol": 377}
{"substituent": "formyl", "molecule": "O=CCOC(=O)C(O)Br", "product": "O=[C]OCC=O + O[CH]Br", "bond_dissociation_enthalpy_kj_per_mol": 377}

{"substituent": "methyl", "molecule": "CCC(=O)NCC(=O)O", "product": "CC[C]=O + [NH]CC(=O)O", "bond_dissociation_enthalpy_kj_per_mol": 404}
{"substituent": "benzyl", "molecule": "O=C(O)CNC(=O)CCc1ccccc1", "product": "[NH]CC(=O)O + O=[C]CCc1ccccc1", "bond_dissociation_enthalpy_kj_per_mol": 407}
{"substituent": "bromo", "molecule": "O=C(O)CNC(=O)CBr", "product": "[NH]CC(=O)O + O=[C]CBr", "bond_dissociation_enthalpy_kj_per_mol": 408}
{"substituent": "phenyl", "molecule": "O=C(O)CNC(=O)Cc1ccccc1", "product": "[NH]CC(=O)O + O=[C]Cc1ccccc1", "bond_dissociation_enthalpy_kj_per_mol": 410}
{"substituent": "cyanomethyl", "molecule": "N#CCCC(=O)NCC(=O)O", "product": "N#CCC[C]=O + [NH]CC(=O)O", "bond_dissociation_enthalpy_kj_per_mol": 411}
{"substituent": "dimethylamino", "molecule": "CN(C)CC(=O)NCC(=O)O", "product": "CN(C)C[C]=O + [NH]CC(=O)O", "bond_dissociation_enthalpy_kj_per_mol": 412}
{"substituent": "acetyl", "molecule": "CC(=O)CC(=O)NCC(=O)O", "product": "CC(=O)C[C]=O + [NH]CC(=O)O", "bond_dissociation_enthalpy_kj_per_mol": 414}
{"substituent": "hydroxy", "molecule": "O=C(O)CNC(=O)CO", "product": "[NH]CC(=O)O + O=[C]CO", "bond_dissociation_enthalpy_kj_per_mol": 415}

### Deprotonation enthalpy

{"substituent": "methylsulfonyl", "molecule": "CS(=O)(=O)CC(N)CCO", "product": "CS(=O)(=O)CC([NH-])CCO", "deprotonation_enthalpy_kj_per_mol": 1538}
{"substituent": "aminomethyl", "molecule": "NCCC(N)CCO", "product": "[NH-]C(CCN)CCO", "deprotonation_enthalpy_kj_per_mol": 1553}
{"substituent": "acetyl", "molecule": "CC(=O)CC(N)CCO", "product": "CC(=O)CC([NH-])CCO", "deprotonation_enthalpy_kj_per_mol": 1557}
{"substituent": "ethynyl", "molecule": "C#CCC(N)CCO", "product": "C#CCC([NH-])CCO", "deprotonation_enthalpy_kj_per_mol": 1561}
{"substituent": "mercapto", "molecule": "NC(CS)CCO", "product": "[NH-]C(CS)CCO", "deprotonation_enthalpy_kj_per_mol": 1564}
{"substituent": "methoxycarbonyl", "molecule": "COC(=O)CC(N)CCO", "product": "COC(=O)CC([NH-])CCO", "deprotonation_enthalpy_kj_per_mol": 1568}
{"substituent": "methyl", "molecule": "CCC(N)CCO", "product": "CCC([NH-])CCO", "deprotonation_enthalpy_kj_per_mol": 1584}
{"substituent": "cyclopropyl", "molecule": "NC(CCO)CC1CC1", "product": "[NH-]C(CCO)CC1CC1", "deprotonation_enthalpy_kj_per_mol": 1589}